# Geometry and vibrations of FC(F)(F)c1ccc(C2=C[C@H]3C=CC[C@@H]2C3)cc1, C15H13F3, calculated (isolated molecules, Å, at the energy minimum)

Harmonic vibrations (cm^-1): 5, 41, 45, 94, 111, 184, 198, 231, 257, 306, 358, 392, 408, 410, 440, 448, 485, 490, 537, 585, 603, 624, 646, 661, 690, 719, 754, 786, 818, 836, 848, 854, 865, 876, 919, 935, 956, 975, 976, 982, 990, 1007, 1034, 1049, 1060, 1081, 1094, 1130, 1144, 1173, 1184, 1200, 1204, 1210, 1240, 1260, 1300, 1304, 1325, 1331, 1335, 1342, 1360, 1363, 1378, 1409, 1444, 1474, 1495, 1557, 1615, 1650, 1665, 1678, 3017, 3052, 3056, 3078, 3100, 3113, 3160, 3184, 3189, 3196, 3197, 3206, 3218
Zero-point energy: 641 kJ/mol
Entropy at 298.15 K (vibrations below 60 cm^-1 counted as 60): 498.1 J/(mol K)
Rotational constants (GHz): 1.321, 0.177, 0.170

31
FC(F)(F)c1ccc(C2=C[C@H]3C=CC[C@@H]2C3)cc1 C15H13F3
F -4.8315 1.0972 -2.7825
C -4.6076 1.0730 -1.4602
F -4.9401 2.2878 -0.9980
F -5.4685 0.2005 -0.9303
C -3.1829 0.7362 -1.1463
C -2.1766 1.5699 -1.6358
C -0.8529 1.2904 -1.3557
C -0.4975 0.1769 -0.5787
C 0.9035 -0.1124 -0.2657
C 1.9575 0.7107 -0.4079
C 3.1981 0.0610 0.1763
C 3.2117 0.3615 1.6620
C 2.3229 -0.2353 2.4624
C 1.3011 -1.2189 1.9507
C 1.3695 -1.3883 0.4208
C 2.8437 -1.4215 0.0020
C -1.5195 -0.6521 -0.1108
C -2.8551 -0.3756 -0.3873
H -2.4363 2.4310 -2.2359
H -0.0802 1.9340 -1.7512
H 1.9266 1.7348 -0.7528
H 4.1267 0.3593 -0.3051
H 3.9172 1.0812 2.0561
H 2.3088 -0.0105 3.5216
H 0.3030 -0.8929 2.2574
H 1.4665 -2.1883 2.4300
H 0.8141 -2.2721 0.1080
H 2.9351 -1.7188 -1.0423
H 3.4524 -2.0760 0.6252
H -1.2763 -1.5201 0.4851
H -3.6333 -1.0224 -0.0111